**Bond dissociation enthalpies (computed, gas phase, 298.15 K, ±0.5 kcal/mol)**

**Clc1ccc(C2C=COC2)cc1**

bond,radicals formed,bond dissociation enthalpy (kcal/mol)
C-H,Clc1ccc(C2[C]=COC2)cc1 + [H],118.8
C-H,Clc1ccc(C2C=[C]OC2)cc1 + [H],116.1
C-H,Clc1[c]cc(C2C=COC2)cc1 + [H],114.1
C-H,Clc1c[c]c(C2C=COC2)cc1 + [H],112.7
C-Cl,[Cl] + [c]1ccc(C2C=COC2)cc1,97.1
C-H,Clc1ccc(C2[CH]OC=C2)cc1 + [H],94.1
C-C,Clc1cc[c]cc1 + [CH]1C=COC1,86.1
C-H,Clc1ccc([C]2C=COC2)cc1 + [H],74.2

**FC(F)(F)C1C=COC1**

bond,radicals formed,bond dissociation enthalpy (kcal/mol)
C-F,[F] + F[C](F)C1C=COC1,127.9
C-H,FC(F)(F)C1[C]=COC1 + [H],120.1
C-H,FC(F)(F)C1C=[C]OC1 + [H],116.9
C-H,FC(F)(F)C1[CH]OC=C1 + [H],94.8
C-H,FC(F)(F)[C]1C=COC1 + [H],83.9
C-C,F[C](F)F + [CH]1C=COC1,82.8

**FC(F)(F)c1ccc(C2C=COC2)cc1**

bond,radicals formed,bond dissociation enthalpy (kcal/mol)
C-F,[F] + F[C](F)c1ccc(C2C=COC2)cc1,119.4
C-H,FC(F)(F)c1ccc(C2[C]=COC2)cc1 + [H],119.0
C-H,FC(F)(F)c1ccc(C2C=[C]OC2)cc1 + [H],116.2
C-H,FC(F)(F)c1c[c]c(C2C=COC2)cc1 + [H],113.8
C-H,FC(F)(F)c1[c]cc(C2C=COC2)cc1 + [H],113.8
C-C,F[C](F)F + [c]1ccc(C2C=COC2)cc1,110.9
C-H,FC(F)(F)c1ccc(C2[CH]OC=C2)cc1 + [H],94.2
C-C,FC(F)(F)c1cc[c]cc1 + [CH]1C=COC1,86.0
C-H,FC(F)(F)c1ccc([C]2C=COC2)cc1 + [H],73.9